# Calculated reaction energies (isolated molecules, 298.15 K, from a machine-learned potential, ±1.9 kJ/mol)

reaction                                     type                                           heat of reaction (kJ/mol)  Gibbs energy of reaction (kJ/mol)
C#CC=C + Br = C#CC(C)Br                      addition of hydrogen bromide to the C=C bond   -60.1                      -16.5
C#CC=C + C = C#C + C=CC                      exchange of groups with methane                32.6                       32.3
C#CC=CC#N + Cl = C#CCC(Cl)C#N                addition of hydrogen chloride to the C=C bond  -26.0                      17.6
C#CC=CC#N + [H][H] = C#CCCC#N                hydrogenation of the C=C bond                  -114.9                     -79.3
C#CC=CC(=O)OC + O = C#CC=CC(=O)O + CO        hydrolysis of the C(=O)-O bond                 21.8                       17.0
C#CC=CC(=O)OC + BrBr = C#CC(Br)C(Br)C(=O)OC  addition of bromine to the C=C bond            -77.3                      -29.3